Bond lengths and angles (computed, gas phase, atoms numbered as in the SMILES, hydrogens last)

C[C@H]1[C@H]2CCCCC[C@@H]2N(C(N)=O)CN1CN/C=C/c1ncn[nH]1:

bond,length (Å)
C1-C2,1.532
C2-C3,1.540
C3-C4,1.529
C4-C5,1.531
C5-C6,1.530
C6-C7,1.530
C7-C8,1.530
C8-C9,1.528
C9-N10,1.477
N10-C11,1.400
C11-N12,1.361
C11=O13,1.224
N10-C14,1.459
C14-N15,1.447
N15-C16,1.444
C16-N17,1.443
N17-C18,1.380
C18=C19,1.343
C19-C20,1.449
C20:N21,1.327
N21:C22,1.359
C22:N23,1.321
N23:N24,1.355
N15-C2,1.460
N24:C20,1.348
C9-C3,1.534

angle,value (degrees)
C1-C2-C3,114.1
C1-C2-N15,113.8
C3-C2-N15,108.2
C2-C3-C4,111.4
C2-C3-C9,110.1
C4-C3-C9,114.5
C3-C4-C5,113.1
C4-C5-C6,114.5
C5-C6-C7,114.8
C6-C7-C8,114.5
C7-C8-C9,112.3
C8-C9-N10,111.6
C8-C9-C3,116.6
N10-C9-C3,110.7

C[C@H]1[C@H]2CCCCC[C@@H]2N(C(N)=O)CN1CN/C=C\c1ncn[nH]1:

bond,length (Å)
C1-C2,1.520
C2-C3,1.553
C3-C4,1.533
C4-C5,1.533
C5-C6,1.531
C6-C7,1.530
C7-C8,1.528
C8-C9,1.521
C9-N10,1.471
N10-C11,1.389
C11-N12,1.377
C11=O13,1.220
N10-C14,1.441
C14-N15,1.482
N15-C16,1.445
C16-N17,1.454
N17-C18,1.350
C18=C19,1.358
C19-C20,1.436
C20:N21,1.339
N21:C22,1.362
C22:N23,1.315
N23:N24,1.357
N15-C2,1.473
N24:C20,1.348
C9-C3,1.542

angle,value (degrees)
C1-C2-C3,112.3
C1-C2-N15,112.2
C3-C2-N15,108.6
C2-C3-C4,115.2
C2-C3-C9,108.0
C4-C3-C9,109.1
C3-C4-C5,114.3
C4-C5-C6,116.4
C5-C6-C7,115.4
C6-C7-C8,113.0
C7-C8-C9,113.6
C8-C9-N10,114.3
C8-C9-C3,117.2
N10-C9-C3,109.1